**Calculated isomers (isolated molecules, 298.15 K, machine-learned potential, ±0.017 eV)**

C6H11BrO2:

isomer: relative enthalpy (eV)
OC[C@@H](Br)CC[C@H]1CO1: 2.093
CO[C@@H](Br)CC[C@H]1CO1: 2.385
CC(C)[C@@H](Br)CC(=O)O: 0.000
COC(=O)C(C)(C)CBr: 0.449
CC(=O)OC(C)(C)CBr: 0.228
C=CCCOCOCBr: 2.249
CC(=O)OCC(C)(C)Br: 0.228
CC(=O)CC[C@@H](Br)CO: 0.736
C=C(C)[C@@H](O)[C@@H](O)CBr: 1.378
CC(=O)O[C@@H](C)CCBr: 0.265
CC(C)CC(=O)OCBr: 0.521
CC(C)COC(=O)CBr: 0.571

C5H11NO2:

CO[C@@H]1CNCCO1: 1.610
CC(C)CC(=O)NO: 1.594
CCC(=O)N(C)CO: 0.441
OCN1CC[C@@H](O)C1: 1.181
C/N=C(\COC)OC: 2.006
COC[C@@H](C)C(N)=O: 0.487
CCC[C@@H](O)C(N)=O: 0.000
CN(C)/C=C/COO: 4.324

C8H17Cl:

C[C@@H](Cl)CCC(C)(C)C: 0.000
C[C@@H](CCl)CC(C)(C)C: 0.149

C10H7BrFN7O4:

NC(=O)c1cc(F)nc(Oc2nnn(/C=N\O)c2/C=N\O)c1Br: 0.181
NC(=O)c1cc(F)nc(Oc2nnn(/C=N/O)c2/C=N\O)c1Br: 0.053
NC(=O)c1cc(F)nc(Oc2nnn(/C=N\O)c2/C=N/O)c1Br: 0.105
NC(=O)c1cc(F)nc(Oc2nnn(/C=N/O)c2/C=N/O)c1Br: 0.000